Reaction energies, computed (isolated molecules, 298.15 K, from a machine-learned potential, ±0.8 kcal/mol)

| reaction | type | heat of reaction (kcal/mol) | ΔG (kcal/mol) |
| --- | --- | --- | --- |
| CC(C)c1cccnc1OP(=O)(O)O + methane, C -> ethane, CC + CCc1cccnc1OP(=O)(O)O | exchange of groups with methane | 3.6 | 2.3 |
| CC(C)c1cccnc1OP(=O)(O)O + methane, C -> propane, CCC + Cc1cccnc1OP(=O)(O)O | exchange of groups with methane | 3.6 | 1.2 |
| CC(C)c1cccnc1OP(=O)(O)O + chlorine, ClCl -> CC(C)c1c(Cl)ccnc1OP(=O)(O)O + hydrogen chloride, Cl | chlorination of the aromatic ring | -27.2 | -26.6 |
| CC(C)c1cccnc1OP(=O)(O)O + nitric acid, O[N+](=O)[O-] -> CC(C)c1c([N+](=O)[O-])ccnc1OP(=O)(O)O + water, O | nitration of the aromatic ring with nitric acid | -22.4 | -21.1 |
| CC(C)c1cccnc1OP(=O)(O)O + nitric acid, O[N+](=O)[O-] -> CC(C)c1ccc([N+](=O)[O-])nc1OP(=O)(O)O + water, O | nitration of the aromatic ring with nitric acid | -28.0 | -26.7 |
| CC(C)c1cccnc1OP(=O)(O)O + chlorine, ClCl -> CC(C)c1cc(Cl)cnc1OP(=O)(O)O + hydrogen chloride, Cl | chlorination of the aromatic ring | -27.0 | -26.4 |
| CC(C)c1cccnc1OP(=O)(O)O + chlorine, ClCl -> CC(C)(Cl)c1cccnc1OP(=O)(O)O + hydrogen chloride, Cl | chlorination of a saturated carbon | -29.4 | -28.2 |
| CC(C)c1cccnc1OP(=O)(O)O + water, O -> CC(C)c1cccnc1O + phosphoric acid, O=P(O)(O)O | hydrolysis of the phosphate | 0.4 | -1.5 |
| NCc1cc(C(N)=O)no1 + chlorine, ClCl -> NC(=O)c1cc(C(N)Cl)on1 + hydrogen chloride, Cl | chlorination of a saturated carbon | -31.1 | -30.2 |
| NCc1cc(C(N)=O)no1 + methane, C -> methylamine, CN + Cc1cc(C(N)=O)no1 | exchange of groups with methane | 3.1 | 1.0 |
| NCc1cc(C(N)=O)no1 + nitric acid, O[N+](=O)[O-] -> NCc1onc(C(N)=O)c1[N+](=O)[O-] + water, O | nitration of the aromatic ring with nitric acid | -19.6 | -17.6 |
| NCc1cc(C(N)=O)no1 + water, O -> ammonia, N + NCc1cc(C(=O)O)no1 | hydrolysis of the C(=O)-N bond | 5.4 | 5.9 |
| NCc1cc(C(N)=O)no1 + methane, C -> Cc1cc(CN)on1 + formamide, NC=O | exchange of groups with methane | 7.3 | 4.9 |
| NCc1cc(C(N)=O)no1 + chlorine, ClCl -> NCc1onc(C(N)=O)c1Cl + hydrogen chloride, Cl | chlorination of the aromatic ring | -22.6 | -22.1 |